# Proton affinities (calculated, gas phase, 298.15 K, ±0.02 eV)

## C=CC(OC=CC(=O)O)P(C)C

ion formed: atom | proton affinity (eV)
C=CC(OC=CC(=O)O)[PH+](C)C: P | 9.728
C=CC(OC=CC(O)=[OH+])P(C)C: O | 9.113

## C=CC(OC=CC(=O)OC)[N+](=O)[O-]

C=CC(OC=CC(=[OH+])OC)[N+](=O)[O-]: O | 9.077
C=CC(OC=CC(=O)[OH+]C)[N+](=O)[O-]: O | 7.870

## C=CC(OC=CC(C)(C)C)c1ccc(C#N)cc1

C=CC(OC=CC(C)(C)C)c1ccc(C#[NH+])cc1: N | 8.568
C=CC([OH+]C=CC(C)(C)C)c1ccc(C#N)cc1: O | 8.418